Calculated geometry (gas phase, Å, at the energy minimum)

26
C11H10BrNO3
C -0.6778 -0.3687 1.0204
C -1.7400 -0.1015 -2.2885
H -0.1757 -1.0647 -3.5498
C 0.9620 -0.8154 2.6926
H 0.3025 2.1392 -0.9358
C 0.6024 0.3798 -2.1092
O 0.5091 -2.1786 4.4946
H -1.7976 2.0258 -1.9584
H -1.7731 -1.0154 -1.6885
O 2.4828 -1.2967 4.3552
C -1.5859 1.1275 -1.3807
C 1.5135 0.6104 0.8651
C 0.2269 0.4469 0.3418
C -0.4525 -0.1246 -3.0875
N 1.3474 -1.4808 3.9427
C -0.1112 1.1308 -0.9647
H -2.2679 1.1152 -0.5344
C 1.8905 -0.0170 2.0417
C -0.3183 -1.0035 2.2034
H -1.0098 -1.6321 2.7415
O 1.7845 0.1870 -2.1934
H 2.8777 0.1035 2.4584
Br -0.5075 1.1902 -4.5329
H 2.2251 1.2302 0.3388
H -2.6290 -0.0711 -2.9123
H -1.6779 -0.5165 0.6397

Structure: O=C1[C@H](Br)CC[C@H]1c1ccc([N+](=O)[O-])cc1

26
C11H10BrNO3
C -1.8860 -2.6933 -0.1178
H -1.1071 2.3682 0.3871
H -1.7615 -3.2545 1.9893
H -2.9999 -2.0631 1.5797
H 1.2149 -1.0904 -0.6106
C 2.0601 2.1651 -0.7254
Br -0.2955 -3.7647 -0.5023
C -1.2203 -0.3450 0.3300
H -2.7155 -3.2283 -0.5649
C -0.1804 1.9271 0.0459
H 3.1310 0.3773 -1.2019
H 0.8203 3.8262 -0.2113
H -1.1752 -0.6875 2.4951
O 4.2211 2.4851 -1.4586
H -2.1072 0.2765 0.4930
N 3.1952 3.0273 -1.0757
C 0.8864 2.7524 -0.2860
C -1.6362 -1.3337 -0.7682
O -1.7829 -1.0774 -1.9321
C -1.9790 -2.3917 1.3659
O 3.0457 4.2350 -0.9612
H 0.0223 -1.5993 1.5781
C -1.0024 -1.2271 1.5672
C 1.1248 -0.0163 -0.5106
C -0.0731 0.5419 -0.0569
C 2.2002 0.7905 -0.8475

Structure: O=C1[C@@H](Br)CC[C@H]1c1ccc([N+](=O)[O-])cc1

24
C11H11BrO
C 0.6928 -0.0938 1.4339
C 0.7163 -0.7871 -1.5731
H 0.6980 -1.1675 1.2897
C -0.2711 0.1570 -0.8759
H -2.1974 -2.4282 -1.9431
C 1.1564 1.8215 2.8219
C -1.5116 -1.5872 -1.9994
H -0.0797 2.7742 -0.1848
C 0.2602 2.1186 0.6064
O 1.8872 -0.5872 -1.7531
H -0.4232 0.9706 -1.5940
C -1.5662 -0.6608 -0.7794
C 1.1470 0.4427 2.6312
C -0.0565 -2.0099 -2.0684
C 0.7133 2.6589 1.8063
H 1.4980 -0.2144 3.4143
H 0.7214 3.7308 1.9438
H -2.4525 -0.0310 -0.7674
H -1.5591 -1.2517 0.1371
Br 0.3069 -3.4371 -0.7811
H -1.7387 -1.0201 -2.9067
H 1.5113 2.2381 3.7537
H 0.3053 -2.3771 -3.0216
C 0.2417 0.7406 0.4096

Structure: O=C1[C@@H](Br)CC[C@H]1c1ccccc1

20
C7H7F5O
C -1.3221 -0.2698 -0.6275
C 0.8348 0.3025 2.4023
H -0.0162 1.6492 1.0224
H -2.0267 -1.0363 -0.9358
C -1.1592 -0.1947 0.8955
C 0.1498 0.5713 1.0877
F 1.9054 1.0690 2.5832
H 1.4395 -0.1987 -2.8089
F 0.0635 1.2281 -2.6793
F -0.3689 -0.7836 -3.4154
C 0.0950 -0.5344 -1.1296
C 1.0013 0.1720 -0.1235
F -0.0010 0.5301 3.4253
C 0.3932 -0.0843 -2.5352
H -1.0542 -1.1991 1.3091
H 0.3342 -1.6001 -1.0670
F 1.2276 -0.9756 2.4938
H -1.6718 0.6877 -1.0142
H -1.9990 0.2857 1.3885
O 2.1747 0.3813 -0.2714

Structure: O=C1[C@H](C(F)F)CC[C@H]1C(F)(F)F

20
C7H7F5O
F -2.4782 1.8152 1.4357
H -1.0426 -0.2861 2.1586
C -1.5132 1.6956 0.4891
C -1.3853 0.2509 0.0652
F 2.4316 0.8081 -0.9223
H 0.4790 -1.7935 -1.0428
C -0.8443 -0.6714 1.1617
F 3.0389 -1.2460 -0.6944
H -1.3223 -1.6473 1.0823
H -1.7491 2.3615 -0.3383
C -0.3707 0.1559 -1.0764
C 2.0916 -0.4503 -1.2134
H -2.3624 -0.0493 -0.3128
C 0.6592 -0.8011 0.8746
H 1.1895 0.0684 1.2611
O -0.4435 0.7611 -2.1116
F 2.1371 -0.5914 -2.5363
F -0.3502 2.1194 1.0568
C 0.7399 -0.8061 -0.6513
H 1.0951 -1.6933 1.3147

Structure: O=C1[C@@H](C(F)(F)F)CC[C@H]1C(F)F

20
C7H8F4O
F 2.7817 0.9508 -0.0489
C 2.4120 -0.0875 -0.8475
O 1.0055 -1.4922 1.3002
H -0.5073 0.8602 1.6705
C 0.0836 0.9768 -1.1171
H -0.0589 1.1175 -2.1844
C -1.2369 0.7354 -0.3710
F 2.8012 0.2260 -2.1104
F -2.2455 -1.7453 0.7390
H -1.4216 -1.3065 2.4924
H -1.8571 0.0330 -0.9278
H -1.8090 1.6469 -0.2250
C -1.8154 -0.7971 1.6157
C -0.8043 0.0953 0.9470
F -2.9048 -0.0743 1.9833
C 0.4606 -0.6818 0.5957
H 0.5826 1.8621 -0.7229
C 0.9179 -0.2627 -0.7976
H 2.9578 -0.9703 -0.5221
H 0.6578 -1.0861 -1.4691

Structure: O=C1[C@H](C(F)F)CC[C@H]1C(F)F